Proton affinities (computed, gas phase, 298.15 K, from a machine-learned potential, ±0.4 kcal/mol)

NCC=CS:

| ion formed | atom | proton affinity (kcal/mol) |
| --- | --- | --- |
| [NH3+]CC=CS | N | 220.9 |
| NCC=C[SH2+] | S | 195.8 |

COC1CSC1OC:

| ion formed | atom | proton affinity (kcal/mol) |
| --- | --- | --- |
| COC1C[SH+]C1OC | S | 204.0 |
| COC1SCC1[OH+]C | O | 198.5 |
| COC1CSC1[OH+]C | O | 198.5 |